Computed reaction thermochemistry (gas phase, 298.15 K, from a machine-learned potential, ±3 kJ/mol)

| reaction | type | reaction enthalpy (kJ/mol) | Gibbs energy of reaction (kJ/mol) |
| --- | --- | --- | --- |
| Cc1cocc1Cc1ccc([N+](=O)[O-])cc1 + O ⇌ Cc1cocc1Cc1ccccc1 + O[N+](=O)[O-] | reverse of the nitration of the aromatic ring with nitric acid | 129.6 | 123.3 |
| Cc1coc(Cl)c1Cc1ccccc1 + Cl ⇌ Cc1cocc1Cc1ccccc1 + ClCl | reverse of the chlorination of the aromatic ring | 116.2 | 113.8 |
| CC(C)CC(Br)Cc1cccc(F)c1 ⇌ CC(C)CC=Cc1cccc(F)c1 + Br | reverse of the addition of hydrogen bromide to the C=C bond | 62.9 | 14.3 |
| CC(C)CC(O)Cc1cccc(F)c1 ⇌ CC(C)CC=Cc1cccc(F)c1 + O | reverse of the addition of water to the C=C bond | 33.8 | -16.2 |
| CC(=O)NCC(O)CC(C)(C)CCl + Cl ⇌ CC(=O)NCC(O)CC(C)(C)C + ClCl | reverse of the chlorination of a saturated carbon | 118.6 | 115.4 |
| CC(=O)NCC(=O)CC(C)(C)C + [H][H] ⇌ CC(=O)NCC(O)CC(C)(C)C | reverse of the loss of hydrogen from the alcohol | -55.6 | -15.2 |
| CN1CCC2CCCS(=O)CCC2CC1 + O ⇌ CN1CCC2CCCSCCC2CC1 + OO | reverse of the oxidation of the sulfur atom with hydrogen peroxide | 210.1 | 204.8 |
| CN1CCC2CCSCCCC2CC1Cl + Cl ⇌ CN1CCC2CCCSCCC2CC1 + ClCl | reverse of the chlorination of a saturated carbon | 155.5 | 152.7 |
| CC(Cl)CC(C)(C)Cc1ccccc1 ⇌ C=CCC(C)(C)Cc1ccccc1 + Cl | reverse of the addition of hydrogen chloride to the C=C bond | 66.9 | 20.1 |
| CC(C)(Cc1ccccc1)CC1CC=CCC1 ⇌ C=CCC(C)(C)Cc1ccccc1 + C=CC=C | reverse of the Diels-Alder reaction with 1,3-butadiene | 156.1 | 92.1 |